Electron affinities of radicals, calculated (isolated molecules, 298.15 K, ±0.5 kcal/mol)

| radical | anion | electron affinity (kcal/mol) |
| --- | --- | --- |
| C[N]Cc1nc[nH]n1 | C[N-]Cc1nc[nH]n1 | 17.8 |
| CC#CC(C)=C[NH] | CC#CC(C)=C[NH-] | 30.9 |
| C=CC(C)(C)CC[O] | C=CC(C)(C)CC[O-] | 45.9 |
| C=CSC(C=C)C[O] | C=CSC(C=C)C[O-] | 55.5 |
| CNCC1=N[N]C=N1 | CNCc1nc[n-]n1 | 78.9 |